Enthalpies of homolysis, calculated (isolated molecules, 298.15 K, some bonds left out, from a machine-learned potential, ±2 kJ/mol)

**CC(=O)Nc1ccc(C(=O)OO)o1**

bond: radicals formed; enthalpy of homolysis (kJ/mol)
- O-O: CC(=O)Nc1ccc(C([O])=O)o1 + [OH] (hydroxyl radical); 190.5
- C-N: C[C]=O (acetyl radical) + [NH]c1ccc(C(=O)OO)o1; 306.8
- C-O: CC(=O)Nc1ccc([C]=O)o1 + [O]O; 335.5
- N-H: CC(=O)[N]c1ccc(C(=O)OO)o1 + [H] (hydrogen atom); 372.2
- C-C: [CH3] (methyl radical) + O=[C]Nc1ccc(C(=O)OO)o1; 378.6
- O-H: CC(=O)Nc1ccc(C(=O)O[O])o1 + [H] (hydrogen atom); 401.8
- C-H: [CH2]C(=O)Nc1ccc(C(=O)OO)o1 + [H] (hydrogen atom); 409.0
- C-N: CC([NH])=O + O=C(OO)c1cc[c]o1; 499.0
- C-H: CC(=O)Nc1c[c]c(C(=O)OO)o1 + [H] (hydrogen atom); 506.1
- C-H: CC(=O)Nc1[c]cc(C(=O)OO)o1 + [H] (hydrogen atom); 510.9

**CC(=O)Nc1ccc(C(C)(C)C)o1**

- C-N: C[C]=O (acetyl radical) + CC(C)(C)c1ccc([NH])o1; 293.7
- C-C: C[C](C)c1ccc(NC(C)=O)o1 + [CH3] (methyl radical); 302.0
- N-H: CC(=O)[N]c1ccc(C(C)(C)C)o1 + [H] (hydrogen atom); 349.8
- C-C: [CH3] (methyl radical) + CC(C)(C)c1ccc(N[C]=O)o1; 372.9
- C-H: [CH2]C(=O)Nc1ccc(C(C)(C)C)o1 + [H] (hydrogen atom); 407.8
- C-H: [CH2]C(C)(C)c1ccc(NC(C)=O)o1 + [H] (hydrogen atom); 429.7
- C-C: CC(=O)Nc1cc[c]o1 + C[C](C)C (tert-butyl radical); 461.8
- C-N: CC([NH])=O + CC(C)(C)c1cc[c]o1; 489.4
- C-H: CC(=O)Nc1c[c]c(C(C)(C)C)o1 + [H] (hydrogen atom); 499.7
- C-H: CC(=O)Nc1[c]cc(C(C)(C)C)o1 + [H] (hydrogen atom); 508.5

**CC(=O)Nc1ccc(C(F)(F)F)o1**

- C-N: C[C]=O (acetyl radical) + [NH]c1ccc(C(F)(F)F)o1; 306.7
- N-H: CC(=O)[N]c1ccc(C(F)(F)F)o1 + [H] (hydrogen atom); 370.3
- C-C: [CH3] (methyl radical) + O=[C]Nc1ccc(C(F)(F)F)o1; 377.3
- C-H: [CH2]C(=O)Nc1ccc(C(F)(F)F)o1 + [H] (hydrogen atom); 409.3
- C-C: CC(=O)Nc1cc[c]o1 + F[C](F)F; 489.3
- C-N: CC([NH])=O + FC(F)(F)c1cc[c]o1; 496.3
- C-H: CC(=O)Nc1c[c]c(C(F)(F)F)o1 + [H] (hydrogen atom); 506.1
- C-F: CC(=O)Nc1ccc([C](F)F)o1 + [F] (fluorine atom); 507.1
- C-H: CC(=O)Nc1[c]cc(C(F)(F)F)o1 + [H] (hydrogen atom); 511.2

**CC(=O)Nc1ccc(CO)o1**

- C-N: C[C]=O (acetyl radical) + [NH]c1ccc(CO)o1; 298.1
- C-O: [CH2]c1ccc(NC(C)=O)o1 + [OH] (hydroxyl radical); 319.2
- C-H: CC(=O)Nc1ccc([CH]O)o1 + [H] (hydrogen atom); 348.3
- N-H: CC(=O)[N]c1ccc(CO)o1 + [H] (hydrogen atom); 356.6
- C-C: [CH3] (methyl radical) + O=[C]Nc1ccc(CO)o1; 374.5
- C-H: [CH2]C(=O)Nc1ccc(CO)o1 + [H] (hydrogen atom); 408.5
- O-H: CC(=O)Nc1ccc(C[O])o1 + [H] (hydrogen atom); 445.8
- C-C: CC(=O)Nc1cc[c]o1 + [CH2]O; 455.9
- C-N: CC([NH])=O + OCc1cc[c]o1; 491.8
- C-H: CC(=O)Nc1c[c]c(CO)o1 + [H] (hydrogen atom); 500.5
- C-H: CC(=O)Nc1[c]cc(CO)o1 + [H] (hydrogen atom); 509.3

**CC(=O)Nc1ccc(N(C)C)o1**

- C-N: C[N]c1ccc(NC(C)=O)o1 + [CH3] (methyl radical); 244.0
- C-N: C[C]=O (acetyl radical) + CN(C)c1ccc([NH])o1; 278.9
- N-H: CC(=O)[N]c1ccc(N(C)C)o1 + [H] (hydrogen atom); 325.8
- C-C: [CH3] (methyl radical) + CN(C)c1ccc(N[C]=O)o1; 375.0
- C-H: [CH2]N(C)c1ccc(NC(C)=O)o1 + [H] (hydrogen atom); 385.6
- C-H: [CH2]C(=O)Nc1ccc(N(C)C)o1 + [H] (hydrogen atom); 409.4
- C-N: CC(=O)Nc1cc[c]o1 + C[N]C; 438.9
- C-N: CC([NH])=O + CN(C)c1cc[c]o1; 491.2
- C-H: CC(=O)Nc1[c]cc(N(C)C)o1 + [H] (hydrogen atom); 501.6
- C-H: CC(=O)Nc1c[c]c(N(C)C)o1 + [H] (hydrogen atom); 503.5

**CC(=O)Nc1ccc(OC(C)=O)o1**

- C-O: CC(=O)Nc1ccc([O])o1 + C[C]=O (acetyl radical); 208.2
- C-N: C[C]=O (acetyl radical) + CC(=O)Oc1ccc([NH])o1; 290.6
- N-H: CC(=O)[N]c1ccc(OC(C)=O)o1 + [H] (hydrogen atom); 348.1
- C-C: [CH3] (methyl radical) + CC(=O)Oc1ccc(N[C]=O)o1; 375.7
- C-C: CC(=O)Nc1ccc(O[C]=O)o1 + [CH3] (methyl radical); 401.0
- C-H: [CH2]C(=O)Nc1ccc(OC(C)=O)o1 + [H] (hydrogen atom); 409.7
- C-H: [CH2]C(=O)Oc1ccc(NC(C)=O)o1 + [H] (hydrogen atom); 411.1
- C-O: CC(=O)Nc1cc[c]o1 + CC([O])=O; 445.0
- C-N: CC([NH])=O + CC(=O)Oc1cc[c]o1; 492.4
- C-H: CC(=O)Nc1[c]cc(OC(C)=O)o1 + [H] (hydrogen atom); 504.2
- C-H: CC(=O)Nc1c[c]c(OC(C)=O)o1 + [H] (hydrogen atom); 507.4